Geometry (calculated, gas phase, Å, at the energy minimum):

17
C6H7NO3
C -0.5225 0.2880 1.7899
C -0.0556 -1.9070 2.0029
H -0.4554 2.3308 0.2128
O 0.0630 -2.9299 2.6014
C -0.0640 1.9337 -0.7142
H -0.6754 2.2818 -1.5444
C 0.1566 -1.5713 0.6105
O -0.8609 1.3925 2.0963
C 0.3326 -0.1975 -1.8937
O -0.4657 -0.7331 2.6802
N -0.0969 0.4791 -0.6875
H 1.4007 -0.4307 -1.8634
H 0.9585 2.2904 -0.8591
C -0.1105 -0.2489 0.4398
H 0.1353 0.4467 -2.7455
H 0.4843 -2.2996 -0.1087
H -0.2241 -1.1250 -2.0173
SMILES: CN(C)C1=CC(=O)OC1=O